# Computed reaction enthalpies from bond strengths (isolated molecules, 298.15 K, bond dissociation enthalpies in kcal/mol, ±0.6 kcal/mol)

C#CCC(=O)Nc1cccc(SC)c1 + Cl -> C#CCCl + CSc1cccc(NC=O)c1
Broken: C-C in C#CCC(=O)Nc1cccc(SC)c1 77.2, Cl-H in Cl 103.0
Formed: C-Cl in C#CCCl 69.6, C-H in CSc1cccc(NC=O)c1 94.0
ΔH = 180.2 - 163.6 = 16.6 kcal/mol

O=COc1ncccn1 + CCl -> COc1ncccn1 + O=CCl
Broken: O-C in O=COc1ncccn1 86.2, C-Cl in CCl 83.6
Formed: O-C in COc1ncccn1 80.5, C-Cl in O=CCl 82.9
ΔH = 169.8 - 163.4 = 6.4 kcal/mol